Proton affinities, calculated (gas phase, 298.15 K, ±1.9 kJ/mol)

FN1CCC(Cl)CC1

ion formed: atom; proton affinity (kJ/mol)
F[NH+]1CCC(Cl)CC1: N; 869

FN1CCCCC1

F[NH+]1CCCCC1: N; 883

N#CC1CCN(S)CC1

N#CC1CC[NH+](S)CC1: N; 878
[NH+]#CC1CCN(S)CC1: N; 800
N#CC1CCN([SH2+])CC1: S; 773

N#CC1CCNCC1

N#CC1CC[NH2+]CC1: N; 918
[NH+]#CC1CCNCC1: N; 813